# Computed electron affinities of radicals (isolated molecules, 298.15 K, ±0.5 kcal/mol)

radical	anion	electron affinity (kcal/mol)
C=C=CC[N]C(C)=O	C=C=CC[N-]C(C)=O	66.2
[CH2]C(=O)NCC=C=C	C=C=CCNC([CH2-])=O	39.0
[CH2]C(=O)OCC=C=C	C=C=CCOC([CH2-])=O	43.4